Computed isomers of C6H13NO (gas phase, 298.15 K, ±0.8 kJ/mol)

isomer: relative enthalpy (kJ/mol)
CCC/C(=N/C)OC: 16.1
CCC/C(=N\C)OC: 0.0